Calculated electron affinities of radicals (isolated molecules, 298.15 K, ±2 kJ/mol):

| radical | anion | electron affinity (kJ/mol) |
| --- | --- | --- |
| COP(=O)(C[CH]C=O)OC | COP(=O)(C[CH-]C=O)OC | 214 |